## Conformers, calculated (gas phase, atoms numbered as in the SMILES, hydrogens last, ±0.004 eV)

### C[Si](C)(C)c1c(S)ccc2ncncc12

conformer: shape, energy above the lowest (eV)
- 1: C1-Si2-C5-C6 -118°; C5-C6-S7-H25 -180°, 0.000
- 2: C1-Si2-C5-C6 -147°; C5-C6-S7-H25 -30°, 0.094

### CN(C)c1ccncc1N

- 1: C1-N2-C4-C5 111°; C8-C9-N10-H20 24°, 0.000
- 2: C1-N2-C4-C5 124°; C8-C9-N10-H20 21°, 0.292

### NC/C(CBr)=N/O

- 1: H8-N1-C2-C3 75°; N1-C2-C3-C4 61°; C2-C3-C4-Br5 84°; C3-N6-O7-H14 -180°, 0.000
- 2: H8-N1-C2-C3 -54°; N1-C2-C3-C4 -175°; C2-C3-C4-Br5 85°; C3-N6-O7-H14 180°, 0.040
- 3: H8-N1-C2-C3 157°; N1-C2-C3-C4 41°; C2-C3-C4-Br5 59°; C3-N6-O7-H14 180°, 0.063